Dissociation curves (calculated, gas phase, molecules kept rigid in the shapes that they have in contact, zero with the same shapes far apart, ±0.004 eV):

**ClCCCCCl and N#Cc1ccccc1 (benzonitrile), Cl···C**

distance (Å): interaction energy (eV)
- 3.19: -0.167
- 3.39: -0.231
- 3.59: -0.246
- 3.79: -0.237
- 3.99: -0.217
- 4.29: -0.183
- 4.59: -0.150
- 5.09: -0.106
- 5.59: -0.075
- 6.59: -0.040
- 7.59: -0.024
- 9.59: -0.011

**OC[C@@H](Br)CF and FC(F)F (fluoroform), O···C**

- 2.65: -0.061
- 2.85: -0.165
- 3.05: -0.188
- 3.25: -0.176
- 3.45: -0.152
- 3.75: -0.115
- 4.05: -0.085
- 4.55: -0.051
- 5.05: -0.032
- 6.05: -0.014
- 7.05: -0.008
- 9.05: -0.003

**C[N+](C)(C)C (tetramethylammonium) and ClC(Cl)Cl (chloroform), C···Cl**

- 3.55: -0.242
- 3.75: -0.308
- 3.95: -0.324
- 4.15: -0.314
- 4.35: -0.292
- 4.65: -0.251
- 4.95: -0.212
- 5.45: -0.159
- 5.95: -0.122
- 6.95: -0.078
- 7.95: -0.050
- 9.95: -0.028

**C=NCCF and O=c1cccc[nH]1 (2-pyridone), N···H**

- 1.53: -0.218
- 1.73: -0.466
- 1.93: -0.521
- 2.13: -0.492
- 2.33: -0.431
- 2.63: -0.332
- 2.93: -0.248
- 3.43: -0.152
- 3.93: -0.096
- 4.93: -0.043
- 5.93: -0.021
- 7.93: -0.008

**CN(C)C (trimethylamine) and ClC(Cl)Cl (chloroform), N···H**

- 1.69: -0.122
- 1.89: -0.266
- 2.09: -0.298
- 2.29: -0.281
- 2.49: -0.246
- 2.79: -0.188
- 3.09: -0.139
- 3.59: -0.083
- 4.09: -0.051
- 5.09: -0.022
- 6.09: -0.011
- 8.09: -0.004

**NC(=O)CC=O and S (hydrogen sulfide), H···S**

- 2.27: -0.139
- 2.47: -0.219
- 2.67: -0.238
- 2.87: -0.227
- 3.07: -0.202
- 3.37: -0.160
- 3.67: -0.122
- 4.17: -0.075
- 4.67: -0.048
- 5.67: -0.021
- 6.67: -0.010
- 8.67: -0.003